Effects of one substituent, computed (isolated molecules, 298.15 K, machine-learned potential, ±0.5 kcal/mol)

**Bond dissociation enthalpy**

substituent: molecule; product; bond dissociation enthalpy (kcal/mol)
phenyl: CC(=O)OCCCCCc1ccccc1; [CH2]CCCOC(C)=O + [CH2]c1ccccc1; 78.7
methylthio: CSCCCCCOC(C)=O; [CH2]SC + [CH2]CCCOC(C)=O; 81.4
amino: CC(=O)OCCCCCN; [CH2]CCCOC(C)=O + [CH2]N; 81.7
cyano: CC(=O)OCCCCCC#N; [CH2]CCCOC(C)=O + [CH2]C#N; 84.2
methoxycarbonyl: COC(=O)CCCCCOC(C)=O; [CH2]C(=O)OC + [CH2]CCCOC(C)=O; 86.1
bromo: CC(=O)OCCCCCBr; [CH2]CCCOC(C)=O + [CH2]Br; 90.2
nitro: CC(=O)OCCCCC[N+](=O)[O-]; [CH2]CCCOC(C)=O + [CH2][N+](=O)[O-]; 90.9
fluoro: CC(=O)OCCCCCF; [CH2]CCCOC(C)=O + [CH2]F; 91.8

substituent: molecule; product; bond dissociation enthalpy (kcal/mol)
H: CNC(=O)NCNC(C)=O; C[NH] + CC(=O)NCN[C]=O; 95.9
fluoro: CC(=O)NCNC(=O)NCF; CC(=O)NCN[C]=O + [NH]CF; 95.9
methoxycarbonyl: COC(=O)CNC(=O)NCNC(C)=O; COC(=O)C[NH] + CC(=O)NCN[C]=O; 96.4
dimethylamino: CC(=O)NCNC(=O)NCN(C)C; CC(=O)NCN[C]=O + CN(C)C[NH]; 97.0
trifluoromethyl: CC(=O)NCNC(=O)NCC(F)(F)F; CC(=O)NCN[C]=O + [NH]CC(F)(F)F; 97.0
methoxy: COCNC(=O)NCNC(C)=O; COC[NH] + CC(=O)NCN[C]=O; 97.4
hydroxy: CC(=O)NCNC(=O)NCO; CC(=O)NCN[C]=O + [NH]CO; 98.2
acetoxy: CC(=O)NCNC(=O)NCOC(C)=O; CC(=O)NCN[C]=O + CC(=O)OC[NH]; 99.0

**Proton affinity**

substituent: molecule; product; proton affinity (kcal/mol)
formyl: O=CCSSCOC(F)(F)F; O=CCS[SH+]COC(F)(F)F; 178.1
H: CSSCOC(F)(F)F; CS[SH+]COC(F)(F)F; 182.9
4-pyridyl: FC(F)(F)OCSSCc1ccncc1; FC(F)(F)OC[SH+]SCc1ccncc1; 184.0
vinyl: C=CCSSCOC(F)(F)F; C=CCS[SH+]COC(F)(F)F; 184.3
propargyl: C#CCCSSCOC(F)(F)F; C#CCCS[SH+]COC(F)(F)F; 187.8
2-oxopropyl: CC(=O)CCSSCOC(F)(F)F; CC(=O)CCS[SH+]COC(F)(F)F; 193.3